# Acidities, calculated (gas phase, 298.15 K, ±0.4 kcal/mol)

## NC(O)CC=O

| ion formed | atom | deprotonation enthalpy (kcal/mol) |
| --- | --- | --- |
| NC(O)[CH-]C=O | C | 352.3 |
| NC([O-])CC=O | O | 362.4 |
| [NH-]C(O)CC=O | N | 374.8 |

## CC(=O)CCC(N)=O

| ion formed | atom | deprotonation enthalpy (kcal/mol) |
| --- | --- | --- |
| CC(=O)[CH-]CC(N)=O | C | 350.1 |
| [CH2-]C(=O)CCC(N)=O | C | 351.9 |
| CC(=O)CCC([NH-])=O | N | 356.8 |
| CC(=O)C[CH-]C(N)=O | C | 365.3 |

## CN(C)CCO

| ion formed | atom | deprotonation enthalpy (kcal/mol) |
| --- | --- | --- |
| CN(C)CC[O-] | O | 376.6 |

## NCc1ccncn1

| ion formed | atom | deprotonation enthalpy (kcal/mol) |
| --- | --- | --- |
| [NH-]Cc1ccncn1 | N | 383.1 |

## NCCC(N)CO

| ion formed | atom | deprotonation enthalpy (kcal/mol) |
| --- | --- | --- |
| NCCC(N)C[O-] | O | 368.1 |
| [NH-]C(CO)CCN | N | 377.8 |

## CCCC[N+](=O)[O-]

| ion formed | atom | deprotonation enthalpy (kcal/mol) |
| --- | --- | --- |
| CCC[CH-][N+](=O)[O-] | C | 356.0 |